Calculated enthalpies of homolysis (gas phase, 298.15 K, from a machine-learned potential, ±0.03 eV):

CSc1cc(C=O)cc(C(F)(F)F)c1

bond: radicals formed | enthalpy of homolysis (eV)
C-F: CSc1cc(C=O)cc([C](F)F)c1 + fluorine atom, [F] | 5.160
C-H: CSc1cc(C=O)[c]c(C(F)(F)F)c1 + hydrogen atom, [H] | 5.010
C-H: CSc1[c]c(C=O)cc(C(F)(F)F)c1 + hydrogen atom, [H] | 4.976
C-H: CSc1[c]c(C(F)(F)F)cc(C=O)c1 + hydrogen atom, [H] | 4.951
C-C: CSc1c[c]cc(C=O)c1 + F[C](F)F | 4.756
C-C: CSc1c[c]cc(C(F)(F)F)c1 + formyl radical, [CH]=O | 4.287
C-H: [CH2]Sc1cc(C=O)cc(C(F)(F)F)c1 + hydrogen atom, [H] | 4.121
C-H: CSc1cc([C]=O)cc(C(F)(F)F)c1 + hydrogen atom, [H] | 3.970
C-S: C[S] + O=Cc1c[c]cc(C(F)(F)F)c1 | 3.793
C-S: methyl radical, [CH3] + O=Cc1cc([S])cc(C(F)(F)F)c1 | 3.037

CSc1cc(CO)cc(Cc2ccccc2)c1

C-H: CSc1cc(CO)[c]c(Cc2ccccc2)c1 + hydrogen atom, [H] | 4.931
C-H: CSc1[c]c(Cc2ccccc2)cc(CO)c1 + hydrogen atom, [H] | 4.921
C-H: CSc1[c]c(CO)cc(Cc2ccccc2)c1 + hydrogen atom, [H] | 4.906
C-H: CSc1cc(CO)cc(Cc2cc[c]cc2)c1 + hydrogen atom, [H] | 4.896
C-H: CSc1cc(CO)cc(Cc2[c]cccc2)c1 + hydrogen atom, [H] | 4.882
C-H: CSc1cc(CO)cc(Cc2c[c]ccc2)c1 + hydrogen atom, [H] | 4.880
O-H: CSc1cc(C[O])cc(Cc2ccccc2)c1 + hydrogen atom, [H] | 4.553
C-C: CSc1c[c]cc(Cc2ccccc2)c1 + [CH2]O | 4.298
C-H: [CH2]Sc1cc(CO)cc(Cc2ccccc2)c1 + hydrogen atom, [H] | 4.086
C-C: [CH2]c1cc(CO)cc(SC)c1 + phenyl radical, [c]1ccccc1 | 3.948
C-C: CSc1c[c]cc(CO)c1 + benzyl radical, [CH2]c1ccccc1 | 3.946
C-S: C[S] + OCc1c[c]cc(Cc2ccccc2)c1 | 3.761
C-H: CSc1cc([CH]O)cc(Cc2ccccc2)c1 + hydrogen atom, [H] | 3.616
C-H: CSc1cc([CH]c2ccccc2)cc(CO)c1 + hydrogen atom, [H] | 3.614
C-O: [CH2]c1cc(Cc2ccccc2)cc(SC)c1 + hydroxyl radical, [OH] | 3.538
C-S: methyl radical, [CH3] + OCc1cc([S])cc(Cc2ccccc2)c1 | 2.941

CSc1cc(CO)cc(S(C)(=O)=O)c1

C-H: CSc1cc(CO)[c]c(S(C)(=O)=O)c1 + hydrogen atom, [H] | 4.985
C-H: CSc1[c]c(S(C)(=O)=O)cc(CO)c1 + hydrogen atom, [H] | 4.951
C-H: CSc1[c]c(CO)cc(S(C)(=O)=O)c1 + hydrogen atom, [H] | 4.937
O-H: CSc1cc(C[O])cc(S(C)(=O)=O)c1 + hydrogen atom, [H] | 4.558
C-H: [CH2]S(=O)(=O)c1cc(CO)cc(SC)c1 + hydrogen atom, [H] | 4.523
C-C: CSc1c[c]cc(S(C)(=O)=O)c1 + [CH2]O | 4.322
C-H: [CH2]Sc1cc(CO)cc(S(C)(=O)=O)c1 + hydrogen atom, [H] | 4.113
C-S: C[S] + CS(=O)(=O)c1c[c]cc(CO)c1 | 3.779
C-S: CSc1c[c]cc(CO)c1 + C[S](=O)=O | 3.602
C-H: CSc1cc([CH]O)cc(S(C)(=O)=O)c1 + hydrogen atom, [H] | 3.591
C-O: [CH2]c1cc(SC)cc(S(C)(=O)=O)c1 + hydroxyl radical, [OH] | 3.547
C-S: CSc1cc(CO)cc([S](=O)=O)c1 + methyl radical, [CH3] | 3.114
C-S: methyl radical, [CH3] + CS(=O)(=O)c1cc([S])cc(CO)c1 | 3.019